# Bond dissociation enthalpy by substituent (computed, gas phase, 298.15 K, machine-learned potential, ±0.5 kcal/mol)

substituent: molecule, product, bond dissociation enthalpy (kcal/mol)
- ethyl: CCCNC(=O)CC(C)C, CC[CH]NC(=O)CC(C)C + [H], 93.9
- ethynyl: C#CCNC(=O)CC(C)C, C#C[CH]NC(=O)CC(C)C + [H], 82.1
- methyl: CCNC(=O)CC(C)C, C[CH]NC(=O)CC(C)C + [H], 93.0
- nitro: CC(C)CC(=O)NC[N+](=O)[O-], CC(C)CC(=O)N[CH][N+](=O)[O-] + [H], 88.2
- acetamido: CC(=O)NCNC(=O)CC(C)C, CC(=O)N[CH]NC(=O)CC(C)C + [H], 93.4
- H: CNC(=O)CC(C)C, [CH2]NC(=O)CC(C)C + [H], 93.6
- trifluoromethyl: CC(C)CC(=O)NCC(F)(F)F, CC(C)CC(=O)N[CH]C(F)(F)F + [H], 94.8
- carboxy: CC(C)CC(=O)NCC(=O)O, CC(C)CC(=O)N[CH]C(=O)O + [H], 83.8
- cyano: CC(C)CC(=O)NCC#N, CC(C)CC(=O)N[CH]C#N + [H], 84.6
- acetyl: CC(=O)CNC(=O)CC(C)C, CC(=O)[CH]NC(=O)CC(C)C + [H], 81.4
- acetoxy: CC(=O)OCNC(=O)CC(C)C, CC(=O)O[CH]NC(=O)CC(C)C + [H], 98.4
- methylthio: CSCNC(=O)CC(C)C, CS[CH]NC(=O)CC(C)C + [H], 92.0

- 4-nitrophenyl: CS(=O)CC=C=Cc1ccc([N+](=O)[O-])cc1, CS(=O)CC=C=[C]c1ccc([N+](=O)[O-])cc1 + [H], 87.3
- propynyl: CC#CC=C=CCS(C)=O, CC#C[C]=C=CCS(C)=O + [H], 81.4
- 4-methoxyphenyl: COc1ccc(C=C=CCS(C)=O)cc1, COc1ccc([C]=C=CCS(C)=O)cc1 + [H], 84.7
- H: C=C=CCS(C)=O, [CH]=C=CCS(C)=O + [H], 89.5
- ethynyl: C#CC=C=CCS(C)=O, C#C[C]=C=CCS(C)=O + [H], 82.6
- methoxycarbonyl: COC(=O)C=C=CCS(C)=O, COC(=O)[C]=C=CCS(C)=O + [H], 92.7

- cyanomethyl: N#CCc1ccc(CO)s1, N#CCc1c[c]c(CO)s1 + [H], 115.7
- formyl: O=Cc1ccc(CO)s1, O=Cc1c[c]c(CO)s1 + [H], 115.3
- H: OCc1cccs1, OCc1[c]ccs1 + [H], 115.4
- cyano: N#Cc1ccc(CO)s1, N#Cc1c[c]c(CO)s1 + [H], 116.2
- dimethylphosphino: CP(C)c1ccc(CO)s1, CP(C)c1c[c]c(CO)s1 + [H], 115.3
- acetyl: CC(=O)c1ccc(CO)s1, CC(=O)c1c[c]c(CO)s1 + [H], 115.4
- carbamoyl: NC(=O)c1ccc(CO)s1, NC(=O)c1c[c]c(CO)s1 + [H], 115.7
- chloromethyl: OCc1ccc(CCl)s1, OCc1[c]cc(CCl)s1 + [H], 115.6
- cyclopropyl: OCc1ccc(C2CC2)s1, OCc1[c]cc(C2CC2)s1 + [H], 115.1
- trifluoromethyl: OCc1ccc(C(F)(F)F)s1, OCc1[c]cc(C(F)(F)F)s1 + [H], 116.1
- aminomethyl: NCc1ccc(CO)s1, NCc1c[c]c(CO)s1 + [H], 115.1
- hydroxy: OCc1ccc(O)s1, OCc1[c]cc(O)s1 + [H], 115.1